# Conformers of CCO[C@H]1CC[C@@H]2C[C@]2(/C=C\c2cccc(N)c2)[C@H]1F (computed, isolated molecules, atoms numbered as in the SMILES, hydrogens last, ±0.4 kJ/mol)

| conformer | shape | energy above the lowest (kJ/mol) |
| --- | --- | --- |
| 1 | C1-C2-O3-C4 -168°; C2-O3-C4-C5 169°; C8-C9-C10-C11 -98°; C10-C11-C12-C13 -144°; C15-C16-N17-H39 -155° | 0.00 |
| 2 | C1-C2-O3-C4 84°; C2-O3-C4-C5 87°; C8-C9-C10-C11 -41°; C10-C11-C12-C13 141°; C15-C16-N17-H39 27° | 0.87 |
| 3 | C1-C2-O3-C4 107°; C2-O3-C4-C5 174°; C8-C9-C10-C11 -41°; C10-C11-C12-C13 144°; C15-C16-N17-H39 -26° | 2.77 |
| 4 | C1-C2-O3-C4 180°; C2-O3-C4-C5 72°; C8-C9-C10-C11 -44°; C10-C11-C12-C13 -39°; C15-C16-N17-H39 -156° | 3.37 |
| 5 | C1-C2-O3-C4 -165°; C2-O3-C4-C5 166°; C8-C9-C10-C11 -45°; C10-C11-C12-C13 -39°; C15-C16-N17-H39 -156° | 5.05 |